## Calculated reaction energies (isolated molecules, 298.15 K, ±3 kJ/mol)

reaction: heat of reaction (kJ/mol)
CC(C)CSCc1ccc(Cl)cc1 + methane (C) -> propane (CCC) + CCSCc1ccc(Cl)cc1: 21
CC(C)CSCc1ccc(Cl)cc1 + nitric acid (O[N+](=O)[O-]) -> CC(C)CSCc1ccc(Cl)c([N+](=O)[O-])c1 + water (O): -99
CC(C)CSCc1ccc(Cl)cc1 + chlorine (ClCl) -> CC(C)(Cl)CSCc1ccc(Cl)cc1 + hydrogen chloride (Cl): -138
CC(C)CSCc1ccc(Cl)cc1 + methane (C) -> CSCC(C)C + Cc1ccc(Cl)cc1: 19
CC(C)CSCc1ccc(Cl)cc1 + hydrogen peroxide (OO) -> CC(C)CS(=O)Cc1ccc(Cl)cc1 + water (O): -218
CC(C)CSCc1ccc(Cl)cc1 + chlorine (ClCl) -> CC(C)CSCc1ccc(Cl)cc1Cl + hydrogen chloride (Cl): -120
CC(C)CSCc1ccc(Cl)cc1 + chlorine (ClCl) -> CC(C)CSCc1ccc(Cl)c(Cl)c1 + hydrogen chloride (Cl): -114
CC(C)CSCc1ccc(Cl)cc1 + nitric acid (O[N+](=O)[O-]) -> CC(C)CSCc1ccc(Cl)cc1[N+](=O)[O-] + water (O): -111
CCCSCC(C)(C)C + hydrogen peroxide (OO) -> CCCS(=O)CC(C)(C)C + water (O): -219
CCCSCC(C)(C)C + chlorine (ClCl) -> CC(C)(C)CSCCCCl + hydrogen chloride (Cl): -123
CCCSCC(C)(C)C + methane (C) -> propane (CCC) + CSCC(C)(C)C: 14
CCCSCC(C)(C)C + methane (C) -> ethane (CC) + CCCSCC(C)C: 20
CCCSCC(C)(C)C + chlorine (ClCl) -> CCCSC(Cl)C(C)(C)C + hydrogen chloride (Cl): -125